# Proton affinities, calculated (gas phase, 298.15 K, machine-learned potential, ±0.5 kcal/mol)

## O=C(OC1CCCO1)c1cccnn1

ion formed: atom; proton affinity (kcal/mol)
O=C(OC1CCCO1)c1cccn[nH+]1: N; 223.9
O=C(OC1CCCO1)c1ccc[nH+]n1: N; 219.0
[OH+]=C(OC1CCCO1)c1cccnn1: O; 212.8
O=C(OC1CCC[OH+]1)c1cccnn1: O; 197.9

## Fc1ccnc(C2CC2)c1

Fc1cc[nH+]c(C2CC2)c1: N; 225.5